Conformers, calculated (gas phase, atoms numbered as in the SMILES, hydrogens last, ±0.1 kcal/mol):

**CCN(c1ccnnn1)[C@@]1(N(C)C)CC[C@H](/C=N/O)CC1**

conformer,shape,energy above the lowest (kcal/mol)
1,C1-C2-N3-C4 -83°; C2-N3-C4-C5 -179°; C2-N3-C10-N11 -128°; N3-C10-N11-C12 -166°; C15-C16-C17-N18 -113°,0.00
2,C1-C2-N3-C4 -63°; C2-N3-C4-C5 -22°; C2-N3-C10-N11 -64°; N3-C10-N11-C12 166°; C15-C16-C17-N18 -122°,2.49
3,C1-C2-N3-C4 69°; C2-N3-C4-C5 -111°; C2-N3-C10-N11 -173°; N3-C10-N11-C12 83°; C15-C16-C17-N18 -2°; N3 on C10 equatorial; N11 on C10 axial; C17 on C16 equatorial,2.99
4,C1-C2-N3-C4 86°; C2-N3-C4-C5 164°; C2-N3-C10-N11 -80°; N3-C10-N11-C12 73°; C15-C16-C17-N18 124°,3.20
5,C1-C2-N3-C4 -52°; C2-N3-C4-C5 -32°; C2-N3-C10-N11 -63°; N3-C10-N11-C12 -59°; C15-C16-C17-N18 -3°,4.10

**CCN(c1ccnnn1)[C@@]1(N(C)C)CC[C@H](/C=N\O)CC1**

conformer,shape,energy above the lowest (kcal/mol)
1,C1-C2-N3-C4 -73°; C2-N3-C4-C5 -12°; C2-N3-C10-N11 17°; N3-C10-N11-C12 72°; C15-C16-C17-N18 84°; N3 on C10 equatorial; N11 on C10 axial; C17 on C16 equatorial,0.00
2,C1-C2-N3-C4 -85°; C2-N3-C4-C5 -175°; C2-N3-C10-N11 -134°; N3-C10-N11-C12 -168°; C15-C16-C17-N18 134°,3.11
3,C1-C2-N3-C4 -94°; C2-N3-C4-C5 -152°; C2-N3-C10-N11 95°; N3-C10-N11-C12 173°; C15-C16-C17-N18 79°,3.85
4,C1-C2-N3-C4 73°; C2-N3-C4-C5 7°; C2-N3-C10-N11 -57°; N3-C10-N11-C12 -69°; C15-C16-C17-N18 -70°,5.34
5,C1-C2-N3-C4 -69°; C2-N3-C4-C5 -13°; C2-N3-C10-N11 120°; N3-C10-N11-C12 163°; C15-C16-C17-N18 163°,5.76

**NC[C@H]1C[C@H]2CCCO[C@H]2OC[C@H](NO)[C@]1([N+](=O)[O-])S(N)(=O)=O**

conformer,shape,energy above the lowest (kcal/mol)
1,H24-N1-C2-C3 -92°; N1-C2-C3-C4 -73°; C12-C13-N14-O15 165°; C13-N14-O15-H43 -48°; C13-C16-N17-O18 48°; C4 on C5 equatorial; O11 on C10 axial,0.00
2,H24-N1-C2-C3 66°; N1-C2-C3-C4 67°; C12-C13-N14-O15 166°; C13-N14-O15-H43 110°; C13-C16-N17-O18 -142°; C4 on C5 equatorial; O11 on C10 axial; hydrogen bond O15-H···O22 1.94 Å,2.03
3,H24-N1-C2-C3 48°; N1-C2-C3-C4 -75°; C12-C13-N14-O15 -33°; C13-N14-O15-H43 -103°; C13-C16-N17-O18 59°; C4 on C5 equatorial; O11 on C10 axial; hydrogen bond O15-H···O22 1.91 Å,2.85
4,H24-N1-C2-C3 75°; N1-C2-C3-C4 61°; C12-C13-N14-O15 69°; C13-N14-O15-H43 -126°; C13-C16-N17-O18 -16°; C4 on C5 equatorial; O11 on C10 axial; hydrogen bond N14-H···O22 2.08 Å,4.10
5,H24-N1-C2-C3 -173°; N1-C2-C3-C4 -75°; C12-C13-N14-O15 172°; C13-N14-O15-H43 112°; C13-C16-N17-O18 -125°; C4 on C5 equatorial; O11 on C10 axial; hydrogen bond O15-H···O23 2.02 Å,4.28

**NC[C@H]1C[C@H]2CCCO[C@H]2OC[C@H](NO)[C@@]1([N+](=O)[O-])S(N)(=O)=O**

conformer,shape,energy above the lowest (kcal/mol)
1,H24-N1-C2-C3 162°; N1-C2-C3-C4 -59°; C12-C13-N14-O15 119°; C13-N14-O15-H43 95°; C13-C16-N17-O18 -68°; C4 on C5 axial; O11 on C10 equatorial; hydrogen bond O15-H···O22 1.92 Å; hydrogen bond N21-H···O19 2.23 Å; hydrogen bond N21-H···N1 1.85 Å,0.00
2,H24-N1-C2-C3 -82°; N1-C2-C3-C4 67°; C12-C13-N14-O15 66°; C13-N14-O15-H43 113°; C13-C16-N17-O18 54°; C4 on C5 axial; O11 on C10 equatorial,0.73
3,H24-N1-C2-C3 74°; N1-C2-C3-C4 175°; C12-C13-N14-O15 76°; C13-N14-O15-H43 -131°; C13-C16-N17-O18 100°; C4 on C5 equatorial; O11 on C10 axial; hydrogen bond N1-H···O22 2.27 Å; hydrogen bond N14-H···O23 2.00 Å,3.01
4,H24-N1-C2-C3 -164°; N1-C2-C3-C4 65°; C12-C13-N14-O15 70°; C13-N14-O15-H43 113°; C13-C16-N17-O18 -179°; C4 on C5 axial; O11 on C10 equatorial,4.00
5,H24-N1-C2-C3 75°; N1-C2-C3-C4 177°; C12-C13-N14-O15 71°; C13-N14-O15-H43 59°; C13-C16-N17-O18 -77°; C4 on C5 equatorial; O11 on C10 axial,4.17